Conformers of CNC[C@H]1CO[C@]2(Cl)[C@H]1C[C@]2(O)Cl, computed (gas phase, atoms numbered as in the SMILES, hydrogens last, ±0.4 kJ/mol)

conformer	shape	energy above the lowest (kJ/mol)
1	C1-N2-C3-C4 179°; N2-C3-C4-C5 59°; C10-C11-O12-H26 152°	0.00
2	C1-N2-C3-C4 -178°; N2-C3-C4-C5 -178°; C10-C11-O12-H26 152°	0.86
3	C1-N2-C3-C4 -72°; N2-C3-C4-C5 -173°; C10-C11-O12-H26 152°	2.68
4	C1-N2-C3-C4 179°; N2-C3-C4-C5 64°; C10-C11-O12-H26 152°	3.78
5	C1-N2-C3-C4 171°; N2-C3-C4-C5 -62°; C10-C11-O12-H26 153°	6.13